Geometry (calculated, isolated molecules, Å, at the energy minimum):

Cl/C=C/C=C/Br, C4H4BrCl:

Rotational constants (GHz): 27.578, 0.389, 0.384

10
C4H4BrCl
Cl 3.13 0.42 -1.16
C 1.49 0.74 -0.79
C 0.71 -0.14 -0.15
C -0.68 0.14 0.15
C -1.45 -0.74 0.78
Br -3.26 -0.41 1.18
H 1.14 1.71 -1.11
H 1.12 -1.10 0.14
H -1.09 1.10 -0.15
H -1.11 -1.71 1.11

Cl/C=C/C=C\Br, C4H4BrCl:

Rotational constants (GHz): 5.698, 0.556, 0.507

10
C4H4BrCl
Cl -2.98 -1.21 0.82
C -1.76 -0.08 0.39
C -0.49 -0.42 0.17
C 0.50 0.57 -0.19
C 1.79 0.33 -0.44
Br 2.58 -1.37 -0.36
H -2.12 0.94 0.31
H -0.19 -1.46 0.26
H 0.17 1.60 -0.27
H 2.49 1.11 -0.70

Cl/C=C\C=C/Br, C4H4BrCl:

Rotational constants (GHz): 9.746, 0.541, 0.513

10
C4H4BrCl
Cl 1.37 -0.20 2.49
C 0.07 0.64 1.74
C -0.30 0.46 0.47
C 0.32 -0.46 -0.45
C -0.04 -0.66 -1.73
Br -1.45 0.25 -2.57
H -0.43 1.34 2.40
H -1.14 1.05 0.12
H 1.15 -1.05 -0.09
H 0.45 -1.36 -2.38

CC/C=C/C=N/Oc1ccccc1, C11H13NO:

Rotational constants (GHz): 3.065, 0.248, 0.230

26
C11H13NO
C 2.54 -4.09 -0.05
C 2.13 -3.88 1.40
C 1.32 -2.65 1.65
C 0.94 -1.75 0.73
C 0.15 -0.59 1.08
N -0.18 0.25 0.17
O -0.93 1.28 0.73
C -1.33 2.22 -0.19
C -2.08 3.27 0.34
C -2.54 4.27 -0.50
C -2.26 4.23 -1.86
C -1.52 3.18 -2.37
C -1.04 2.16 -1.55
H 1.67 -4.17 -0.70
H 3.15 -3.26 -0.42
H 3.12 -5.00 -0.15
H 3.02 -3.84 2.03
H 1.56 -4.74 1.75
H 1.02 -2.48 2.68
H 1.20 -1.86 -0.31
H -0.15 -0.42 2.11
H -2.29 3.28 1.40
H -3.12 5.08 -0.08
H -2.62 5.01 -2.51
H -1.30 3.14 -3.43
H -0.47 1.34 -1.94

CC/C=C/C=N\Oc1ccccc1, C11H13NO:

Rotational constants (GHz): 2.243, 0.299, 0.265

26
C11H13NO
C -0.88 0.14 4.07
C 0.62 -0.02 4.28
C 1.42 -0.13 3.02
C 0.93 -0.08 1.77
C 1.82 -0.19 0.63
N 1.52 -0.17 -0.62
O 0.14 -0.00 -0.79
C -0.24 0.01 -2.11
C 0.64 -0.18 -3.18
C 0.12 -0.14 -4.47
C -1.23 0.07 -4.71
C -2.08 0.26 -3.62
C -1.59 0.23 -2.33
H -1.10 1.05 3.51
H -1.29 -0.70 3.53
H -1.38 0.21 5.03
H 0.82 -0.91 4.89
H 1.01 0.82 4.85
H 2.49 -0.26 3.14
H -0.12 0.05 1.58
H 2.88 -0.32 0.80
H 1.68 -0.35 -2.99
H 0.80 -0.29 -5.30
H -1.61 0.10 -5.72
H -3.14 0.43 -3.79
H -2.25 0.37 -1.48

CC/C=C\C=N/Oc1ccccc1, C11H13NO:

Rotational constants (GHz): 3.297, 0.264, 0.250

26
C11H13NO
C 3.71 -1.89 -2.77
C 3.30 -0.48 -2.36
C 1.83 -0.27 -2.53
C 0.91 -0.05 -1.58
C 1.22 0.05 -0.16
N 0.40 0.26 0.80
O -0.91 0.40 0.33
C -1.82 0.60 1.33
C -3.13 0.82 0.90
C -4.14 1.02 1.83
C -3.85 1.00 3.19
C -2.55 0.77 3.61
C -1.52 0.57 2.69
H 3.41 -2.11 -3.79
H 3.25 -2.63 -2.11
H 4.79 -2.02 -2.71
H 3.83 0.24 -3.00
H 3.62 -0.28 -1.34
H 1.47 -0.35 -3.55
H -0.12 0.06 -1.86
H 2.24 -0.05 0.18
H -3.33 0.83 -0.17
H -5.15 1.19 1.48
H -4.64 1.15 3.91
H -2.32 0.75 4.66
H -0.51 0.40 3.01